Acidities of O=CCC=CCC(=O)OO, computed (gas phase, 298.15 K, from a machine-learned potential, ±2 kJ/mol)

{"ion_formed": "O=CCC=C[CH-]C(=O)OO", "atom": "C", "deprotonation_enthalpy_kj_per_mol": 1411}
{"ion_formed": "O=C[CH-]C=CCC(=O)OO", "atom": "C", "deprotonation_enthalpy_kj_per_mol": 1428}
{"ion_formed": "O=CCC=CCC(=O)O[O-]", "atom": "O", "deprotonation_enthalpy_kj_per_mol": 1477}